Calculated conformers of CN(/C=C/Cl)CCF (isolated molecules, atoms numbered as in the SMILES, hydrogens last, machine-learned potential, ±0.4 kJ/mol)

conformer  shape                                                  relative energy (kJ/mol)
1          C1-N2-C3-C4 5°; C1-N2-C6-C7 71°; N2-C6-C7-F8 -69°      0.00
2          C1-N2-C3-C4 -7°; C1-N2-C6-C7 -67°; N2-C6-C7-F8 -66°    3.41
3          C1-N2-C3-C4 157°; C1-N2-C6-C7 -75°; N2-C6-C7-F8 70°    4.14
4          C1-N2-C3-C4 156°; C1-N2-C6-C7 -73°; N2-C6-C7-F8 -179°  9.08
5          C1-N2-C3-C4 160°; C1-N2-C6-C7 119°; N2-C6-C7-F8 69°    12.54